## Geometry and vibrations of Oc1ccc(C(F)(F)F)cc1, C7H5F3O (calculated, gas phase, Å, at the energy minimum)

16
C7H5F3O
H -0.2876 1.7936 1.9798
H 0.7470 -1.8455 -1.2003
H 1.1689 0.7133 3.3661
H 1.8193 -1.8064 1.0397
O 1.4505 -0.0420 2.8451
C 0.8274 -0.0113 1.6375
F -1.3405 1.1406 -2.6466
H -1.3536 1.7587 -0.2483
C 1.1200 -1.0383 0.7447
C -1.0524 -0.0865 -2.1951
C 0.5176 -1.0537 -0.5025
F -2.2136 -0.7595 -2.1487
C -0.3733 -0.0464 -0.8630
F -0.2992 -0.6869 -3.1238
C -0.0653 0.9955 1.2834
C -0.6654 0.9749 0.0320

Frequencies (harmonic, cm-1): 11, 95, 180, 232, 312, 363, 372, 414, 417, 438, 515, 584, 598, 609, 647, 745, 763, 826, 846, 855, 962, 983, 1032, 1090, 1122, 1173, 1192, 1195, 1211, 1302, 1340, 1359, 1370, 1475, 1566, 1650, 1671, 3177, 3205, 3212, 3219, 3838
Zero-point energy: 68.9 kcal/mol
Entropy at 298.15 K (vibrations below 60 cm^-1 counted as 60): 392.4 J/(mol K)
Rotational constants (GHz): 2.856, 0.631, 0.568